**Calculated proton affinities (isolated molecules, 298.15 K, ±0.5 kcal/mol)**

**O=C(Nc1ccoc1)Nc1cc2ccccc2cn1**

ion formed: atom, proton affinity (kcal/mol)
O=C(Nc1ccoc1)Nc1cc2ccccc2c[nH+]1: N, 233.5
[OH+]=C(Nc1ccoc1)Nc1cc2ccccc2cn1: O, 229.3

**COC(=O)CBCc1ccccc1**

COC(=[OH+])CBCc1ccccc1: O, 207.1
C[OH+]C(=O)CBCc1ccccc1: O, 193.6

**C#Cc1ccc(OC(C)=O)cc1**

C#Cc1ccc([OH+]C(C)=O)cc1: O, 180.1

**C[Si](C)(C)CC=Cc1ccc(C#N)cc1**

C[Si](C)(C)CC=Cc1ccc(C#[NH+])cc1: N, 201.6

**CC(=O)OC(C)CCBr**

CC(=[OH+])OC(C)CCBr: O, 203.1
CC(=O)[OH+]C(C)CCBr: O, 189.5

**C=CC(C=O)OC(C)=N**

C=CC(C=O)OC(C)=[NH2+]: N, 223.6
C=CC(C=O)[OH+]C(C)=N: O, 190.6

**CC(C)CC(C)S**

CC(C)CC(C)[SH2+]: S, 195.0

**C=CS(=O)(=O)CCC**

C=CS(=O)(=[OH+])CCC: O, 197.0